Isomers (calculated, isolated molecules, 298.15 K):

C8H12BN (±0.02 eV):

isomer	ΔH relative to the lowest isomer listed (eV)
CB(C)Cc1ccncc1	1.273
Cc1ccc(CBN)cc1	0.000

C5H14P2 (±0.014 eV):

isomer	ΔH relative to the lowest isomer listed (eV)
CC[P@H]CP(C)C	0.117
CCC[P@H]P(C)C	0.000

C7H9NO4Si (±0.02 eV):

isomer	ΔH relative to the lowest isomer listed (eV)
O=[N+]([O-])c1ccc([SiH2]OCO)cc1	0.158
O=[N+]([O-])[SiH2]OCOc1ccccc1	0.000

C9H15F3O (±0.01 eV):

isomer	ΔH relative to the lowest isomer listed (eV)
CC(C)[C@]1(C)CO[C@@H](C(F)(F)F)C1	0.044
CC(C)[C@]1(C)CO[C@H](C(F)(F)F)C1	0.000